**House of single atoms of H, Na and O, Na5H5O6, computed**

Start (Å):
O (-3.50, 0.11, 0.09); H (-1.87, -0.01, 0.02); Na (-0.24, 0.01, 0.02); O (1.37, -0.01, 0.05); H (3.02, 0.07, 0.09); Na (3.51, 1.25, 0.02); O (3.43, 2.94, 0.06); H (3.48, 4.52, -0.03); Na (2.58, 5.73, 0.07); O (1.36, 6.81, 0.06); H (0.14, 8.12, 0.12); Na (-0.97, 7.21, 0.01); O (-2.20, 6.12, 0.09); H (-3.51, 4.85, -0.02); Na (-3.45, 3.31, 0.09); O (-3.44, 1.60, -0.00)

Relaxed: Na5H5O6
Energy released: 32.7 eV, ±2%

Relaxed positions (Å):
O (-2.72, 1.06, 0.27); H (-3.43, 0.44, 0.08); Na (-0.53, 0.32, -0.17); O (1.49, 0.10, 0.46); H (1.75, -0.72, 0.87); Na (2.96, 1.65, 0.33); O (3.70, 3.63, 0.11); H (4.65, 3.73, -0.00); Na (2.57, 5.45, 0.10); O (0.99, 6.88, 0.12); H (1.25, 7.79, 0.22); Na (-1.11, 6.50, 0.01); O (-2.91, 5.36, -0.10); H (-3.73, 5.82, 0.06); Na (-3.00, 3.27, -0.49); O (-2.22, 1.33, -1.13)

Heated to 2200 K, 1.5 ps at each temperature: Na5H3O5 and H2O

* * *

**Spring of single atoms of C, H, N and O, C7H6N6O6**

Start (Å):
C (1.59, -0.01, -0.02); N (1.27, 0.94, 0.16); O (0.44, 1.40, 0.43); H (-0.65, 1.54, 0.71); C (-1.39, 0.82, 0.87); N (-1.50, -0.19, 1.06); O (-1.20, -1.22, 1.33); H (-0.40, -1.49, 1.50); C (0.71, -1.51, 1.74); N (1.48, -0.67, 1.94); O (1.51, 0.31, 2.29); H (1.13, 1.18, 2.34); C (0.11, 1.63, 2.63); N (-0.97, 1.40, 2.97); O (-1.47, 0.69, 3.09); H (-1.63, -0.27, 3.15); C (-0.97, -1.20, 3.45); N (0.06, -1.54, 3.63); O (1.06, -1.33, 3.96); H (1.51, -0.57, 4.13); C (1.56, 0.58, 4.40); N (0.89, 1.37, 4.60); O (-0.08, 1.58, 4.82); H (-1.13, 1.19, 5.07); C (-1.65, 0.37, 5.22)

Relaxed: C2HNO and 5 CHNO
Energy released: 1606 kcal/mol, ±2%

Relaxed positions (Å):
C (0.73, 1.76, -0.52); N (-0.35, 1.94, -0.08); O (-1.52, 2.19, 0.46); H (-1.94, 1.29, 0.54); C (-2.10, -0.52, 0.65); N (-1.77, -1.63, 0.66); O (-1.36, -2.87, 0.67); H (-0.36, -2.77, 0.78); C (1.21, -2.02, 1.03); N (2.04, -1.25, 1.25); O (3.01, -0.40, 1.48); H (2.54, 0.38, 1.87); C (1.18, 1.39, 2.65); N (0.18, 1.87, 3.03); O (-1.99, 1.67, 3.67); H (-1.77, -0.72, 3.64); C (-0.93, -1.29, 3.94); N (0.10, -1.71, 4.26); O (1.17, -2.17, 4.61); H (1.76, -0.52, 5.92); C (1.42, 0.49, 6.03); N (0.85, 1.49, 5.94); O (0.28, 2.56, 5.86); H (-1.03, 3.46, 3.65); C (-1.06, 2.39, 3.50)